Bonds broken and formed, computed (isolated molecules, 298.15 K, bond dissociation enthalpies in kJ/mol, machine-learned potential, ±2 kJ/mol)

CSC=CC[SiH3] + chloromethane (CCl) → CSC=CC(C)[SiH3] + hydrogen chloride (Cl): ΔH -28 kJ/mol
  broken: C-H in CSC=CC[SiH3] 346, C-Cl in chloromethane (CCl) 350
  formed: C-C in CSC=CC(C)[SiH3] 293, H-Cl in hydrogen chloride (Cl) 431

C=CCNC(=O)CC(C)(C)C + chlorine (ClCl) → C=CC(Cl)NC(=O)CC(C)(C)C + hydrogen chloride (Cl): ΔH -127 kJ/mol
  broken: C-H in C=CCNC(=O)CC(C)(C)C 331, Cl-Cl in chlorine (ClCl) 242
  formed: C-Cl in C=CC(Cl)NC(=O)CC(C)(C)C 269, H-Cl in hydrogen chloride (Cl) 431

O=C(CCc1ccccc1)CCc1ccccc1 + water (O) → phenol (Oc1ccccc1) + CCC(=O)CCc1ccccc1: ΔH 38 kJ/mol
  broken: C-C in O=C(CCc1ccccc1)CCc1ccccc1 434, O-H in water (O) 496
  formed: C-O in phenol (Oc1ccccc1) 466, C-H in CCC(=O)CCc1ccccc1 426